**Conformers of C=C[C@H](O/C=C\[S@@](C)=O)C(F)F, calculated (gas phase, atoms numbered as in the SMILES, hydrogens last, ±0.1 kcal/mol)**

conformer,shape,ΔE (kcal/mol)
1,C1-C2-C3-O4 2°; C2-C3-O4-C5 155°; C3-O4-C5-C6 167°; C5-C6-S7-C8 84°; C2-C3-C10-F11 -58°,0.00
2,C1-C2-C3-O4 2°; C2-C3-O4-C5 153°; C3-O4-C5-C6 167°; C5-C6-S7-C8 111°; C2-C3-C10-F11 -175°,0.06
3,C1-C2-C3-O4 3°; C2-C3-O4-C5 154°; C3-O4-C5-C6 170°; C5-C6-S7-C8 116°; C2-C3-C10-F11 -58°,0.06
4,C1-C2-C3-O4 -128°; C2-C3-O4-C5 155°; C3-O4-C5-C6 171°; C5-C6-S7-C8 82°; C2-C3-C10-F11 -180°,0.85